## Bond lengths and angles of O=Cc1ccsc1 (computed, gas phase, atoms numbered as in the SMILES, hydrogens last)

{"bond": "O1=C2", "length_angstrom": 1.211}
{"bond": "C2-C3", "length_angstrom": 1.466}
{"bond": "C3:C4", "length_angstrom": 1.426}
{"bond": "C4:C5", "length_angstrom": 1.362}
{"bond": "C5:S6", "length_angstrom": 1.717}
{"bond": "S6:C7", "length_angstrom": 1.702}
{"bond": "C7:C3", "length_angstrom": 1.373}

{"angle": "O1-C2-C3", "value_degrees": 123.9}
{"angle": "C2-C3-C4", "value_degrees": 124.7}
{"angle": "C2-C3-C7", "value_degrees": 122.8}
{"angle": "C4-C3-C7", "value_degrees": 112.4}
{"angle": "C3-C4-C5", "value_degrees": 112.0}
{"angle": "C4-C5-S6", "value_degrees": 111.9}
{"angle": "C5-S6-C7", "value_degrees": 92.0}
{"angle": "S6-C7-C3", "value_degrees": 111.6}